**Geometry (calculated, gas phase, Å, at the energy minimum)**

COC(=O)[C@H]1[C@H]2CCC[C@@H]2O[C@]1(C)SCc1nc[nH]n1, C13H19N3O3S

Rotational constants (GHz): 0.459, 0.276, 0.229

39
COC(=O)[C@H]1[C@H]2CCC[C@@H]2O[C@]1(C)SCc1nc[nH]n1
N 0.2746 -3.8254 0.4460
H 0.9489 0.5547 3.8125
H 2.2336 1.6443 3.2152
H -1.5404 1.7078 1.9315
C 0.3322 -3.0132 -1.4701
C -0.3185 2.1572 -0.4909
O 0.5360 1.6278 -1.4899
C 2.2228 -0.0202 -0.9827
H 2.4173 -0.1286 3.0952
C 1.7186 0.7032 3.0597
H -0.6686 -1.1042 -0.1853
H 0.5466 -3.9577 1.4031
C 0.8001 -2.2436 -2.6500
S 0.1252 -0.5565 -2.7369
C 0.7464 0.2344 -1.1974
H 0.4475 -2.7130 -3.5664
C -1.1963 1.0047 -0.0854
H 0.2858 2.4805 0.3628
H -3.0008 1.0936 1.1591
H -0.9108 4.2374 -0.8624
H 1.8864 -2.2108 -2.6659
O 1.1287 0.8008 1.7582
H -2.1521 3.8228 1.1337
C -2.0729 1.6325 0.9823
C 0.4401 -0.2856 1.3719
H 2.7613 0.1994 -1.9024
H 2.4049 -1.0529 -0.6880
N -0.9199 -3.5407 -1.3560
H -1.7300 -4.5372 0.3561
C -2.3198 3.0578 0.3780
C -0.1995 -0.1459 0.0113
H -1.8097 3.0112 -1.7660
C -0.9160 -4.0316 -0.1329
H -1.8201 0.7763 -0.9561
C -1.3275 3.2342 -0.8142
O 0.3161 -1.2584 2.0773
H 2.5852 0.6403 -0.1979
H -3.3479 3.1654 0.0393
N 1.0924 -3.1607 -0.3965

CC[C@H]1O[C@H]1S(C)(=O)=O, C5H10O3S

Rotational constants (GHz): 2.292, 1.114, 0.936

19
CC[C@H]1O[C@H]1S(C)(=O)=O
O -0.3121 -0.1323 1.8177
H 0.9559 -0.0378 -2.2020
C 1.8637 1.8084 -0.2124
H -1.3872 -0.3344 -1.5656
H -1.7508 -2.3896 0.9857
C 0.7897 -0.2322 -1.1458
H 0.9335 2.1901 0.2068
H 2.6851 2.1804 0.3960
C -0.6231 -0.4287 -0.7997
H -2.8162 -1.3788 2.0061
H 1.7076 -0.1103 0.7674
H 2.8150 -0.0912 -0.6035
O 0.2437 -1.5415 -0.9099
S -1.3191 -0.0918 0.8024
C 1.8600 0.2842 -0.2318
O -2.1296 1.0777 0.6303
H -3.1292 -1.4975 0.2511
C -2.3651 -1.4940 1.0233
H 1.9784 2.2192 -1.2160

CC[C@H]1O[C@@H]1S(C)(=O)=O, C5H10O3S

Rotational constants (GHz): 3.347, 0.757, 0.731

19
CC[C@H]1O[C@@H]1S(C)(=O)=O
O 1.5343 -1.4631 -1.5196
H 4.0071 -0.2191 -0.9499
H -2.7397 1.6155 -0.4533
H -1.7228 0.5861 1.5984
H 3.4411 0.6859 0.4819
S 1.9466 -0.9863 -0.2339
C -3.0693 0.6430 -0.0913
C 3.1570 0.2706 -0.4809
O 2.4089 -1.8968 0.7715
H -3.3339 0.0326 -0.9542
H 2.7367 1.0269 -1.1377
C 0.6002 -0.0794 0.4896
H 0.7436 0.1438 1.5410
H -3.9665 0.7870 0.5070
C -1.9700 -0.0218 0.7275
H -2.3013 -0.9966 1.0904
H -0.8096 -0.8552 -0.9695
O 0.0706 0.9501 -0.3256
C -0.7331 -0.2232 -0.0916

COC(=O)[C@H]1CN(C#N)CCO1, C7H10N2O3

Rotational constants (GHz): 1.322, 0.760, 0.567

22
COC(=O)[C@H]1CN(C#N)CCO1
H -0.5886 -0.4110 -2.2850
O 0.1652 -0.8800 2.0690
H 2.8643 -1.4106 -0.5599
C -0.5829 -0.0060 -1.2682
H 2.0190 -0.4521 0.6733
H -2.1020 -0.5257 3.2947
C -0.5979 -0.7084 1.1585
C 1.9678 -0.8350 -0.3457
H -3.1048 0.7477 2.5420
H 2.6081 1.0463 -1.1631
C -2.1137 0.3155 2.6075
O 0.8834 -1.7519 -0.4653
H -1.5220 0.5024 -1.0729
H -1.1127 -1.9243 -0.4955
N 0.5222 0.9410 -1.0984
N 0.1902 3.1879 -2.1502
O -1.7983 -0.1256 1.2789
H -1.3899 1.0569 2.9341
C 0.3459 2.1364 -1.6813
C 1.8277 0.3070 -1.3280
H 1.8920 -0.0602 -2.3576
C -0.3729 -1.1504 -0.2870

O[C@H](COC(F)(F)F)c1ccccc1, C9H9F3O2

Rotational constants (GHz): 1.694, 0.292, 0.280

23
O[C@H](COC(F)(F)F)c1ccccc1
C 1.3460 -0.4989 0.3375
H -3.3634 1.8557 1.1333
F 3.2904 -0.7798 2.3038
H -0.2526 0.3769 -2.4059
H 1.7816 0.1655 -0.4074
H 1.1980 0.0295 1.2787
C -1.7789 1.7814 -1.8582
H 0.1714 -2.5884 1.0454
C -1.8205 0.4695 0.5958
H 0.2090 -1.6147 -1.0782
F 4.1210 -0.4968 0.3469
C 3.4050 -1.3416 1.0961
C -2.6571 2.1986 -0.8638
C -0.9404 0.0494 -0.3983
C -0.9258 0.7091 -1.6252
H -3.3260 3.0276 -1.0452
C 0.0287 -1.0737 -0.1434
H -1.8405 -0.0550 1.5394
O 2.2178 -1.6275 0.5480
F 4.0857 -2.4658 1.2240
C -2.6776 1.5392 0.3602
H -1.7636 2.2835 -2.8151
O -0.5082 -1.9436 0.8316

Cl[C@H]1C[C@H]2CCOC[C@H]21, C7H11ClO

Rotational constants (GHz): 2.721, 0.982, 0.826

20
Cl[C@H]1C[C@H]2CCOC[C@H]21
O 1.6478 -1.1898 -0.4449
C -0.1563 0.5669 0.8613
C 0.3945 -0.6663 1.5549
H -0.3384 -1.0702 2.2575
H -1.0323 2.5076 -0.6341
H -1.7599 -0.4388 -0.2630
H -0.1172 1.4253 1.5317
H 0.0459 -0.8241 -1.6791
C -0.9135 1.4609 -0.8970
H 1.3703 -2.5246 1.0416
C 0.8050 -1.7334 0.5546
C 0.4825 0.9460 -0.5054
H -0.0754 -2.1853 0.0794
Cl -1.4549 1.3105 -2.5888
C -1.5364 0.5404 0.1574
H 1.2786 -0.3835 2.1286
H -2.4026 0.9110 0.6993
C 0.9159 -0.3005 -1.2687
H 1.2821 1.6834 -0.4852
H 1.5642 -0.0354 -2.1001